Calculated bonds broken and formed (isolated molecules, 298.15 K, bond dissociation enthalpies in kcal/mol, machine-learned potential, ±0.5 kcal/mol):

OCCOc1cnno1 + methane (C) -> CCOc1cnno1 + methanol (CO)
Broken: C-C in OCCOc1cnno1 87.7, C-H in methane (C) 104.7
Formed: C-C in CCOc1cnno1 91.2, C-H in methanol (CO) 96.0
ΔH = 192.4 - 187.2 = 5.2 kcal/mol

OCCSc1cscn1 + chlorine (ClCl) -> hydrogen chloride (Cl) + OC(Cl)CSc1cscn1
Broken: H-C in OCCSc1cscn1 90.8, Cl-Cl in chlorine (ClCl) 57.8
Formed: H-Cl in hydrogen chloride (Cl) 103.0, C-Cl in OC(Cl)CSc1cscn1 80.2
ΔH = 148.6 - 183.2 = -34.6 kcal/mol

OCCc1cccnn1 + water (O) -> OCCc1ccc(O)nn1 + hydrogen ([H][H])
Broken: C-H in OCCc1cccnn1 109.2, O-H in water (O) 118.6
Formed: C-O in OCCc1ccc(O)nn1 115.7, H-H in hydrogen ([H][H]) 104.1
ΔH = 227.8 - 219.8 = 8.0 kcal/mol